Enthalpies of homolysis (calculated, isolated molecules, 298.15 K, machine-learned potential, ±0.6 kcal/mol):

CN(C)c1cc(Cl)cc(C(=O)O)c1

| bond | radicals formed | enthalpy of homolysis (kcal/mol) |
| --- | --- | --- |
| C-H | CN(C)c1cc(Cl)[c]c(C(=O)O)c1 + [H] | 116.7 |
| C-H | CN(C)c1[c]c(C(=O)O)cc(Cl)c1 + [H] | 113.3 |
| C-H | CN(C)c1[c]c(Cl)cc(C(=O)O)c1 + [H] | 113.2 |
| C-O | CN(C)c1cc(Cl)cc([C]=O)c1 + [OH] | 109.7 |
| O-H | CN(C)c1cc(Cl)cc(C([O])=O)c1 + [H] | 109.5 |
| C-C | CN(C)c1c[c]cc(Cl)c1 + O=[C]O | 106.6 |
| C-Cl | CN(C)c1c[c]cc(C(=O)O)c1 + [Cl] | 96.8 |
| C-N | C[N]C + O=C(O)c1c[c]cc(Cl)c1 | 96.4 |
| C-H | [CH2]N(C)c1cc(Cl)cc(C(=O)O)c1 + [H] | 90.9 |
| C-N | [CH3] + C[N]c1cc(Cl)cc(C(=O)O)c1 | 71.9 |

CN(C)c1cc(O)cc([N+](=O)[O-])c1

| bond | radicals formed | enthalpy of homolysis (kcal/mol) |
| --- | --- | --- |
| C-H | CN(C)c1cc(O)[c]c([N+](=O)[O-])c1 + [H] | 117.2 |
| C-H | CN(C)c1[c]c([N+](=O)[O-])cc(O)c1 + [H] | 115.0 |
| C-H | CN(C)c1[c]c(O)cc([N+](=O)[O-])c1 + [H] | 113.3 |
| C-O | CN(C)c1c[c]cc([N+](=O)[O-])c1 + [OH] | 112.1 |
| C-N | C[N]C + O=[N+]([O-])c1c[c]cc(O)c1 | 97.0 |
| C-H | [CH2]N(C)c1cc(O)cc([N+](=O)[O-])c1 + [H] | 90.7 |
| O-H | CN(C)c1cc([O])cc([N+](=O)[O-])c1 + [H] | 89.8 |
| C-N | CN(C)c1c[c]cc(O)c1 + O=[N+][O-] | 74.3 |
| C-N | [CH3] + C[N]c1cc(O)cc([N+](=O)[O-])c1 | 72.4 |

CN(C)c1cc(S(C)(=O)=O)cc(S(C)(=O)=O)c1

| bond | radicals formed | enthalpy of homolysis (kcal/mol) |
| --- | --- | --- |
| C-H | CN(C)c1cc(S(C)(=O)=O)[c]c(S(C)(=O)=O)c1 + [H] | 116.6 |
| C-H | CN(C)c1[c]c(S(C)(=O)=O)cc(S(C)(=O)=O)c1 + [H] | 113.7 |
| C-H | [CH2]S(=O)(=O)c1cc(N(C)C)cc(S(C)(=O)=O)c1 + [H] | 104.4 |
| C-N | C[N]C + CS(=O)(=O)c1c[c]cc(S(C)(=O)=O)c1 | 98.1 |
| C-H | [CH2]N(C)c1cc(S(C)(=O)=O)cc(S(C)(=O)=O)c1 + [H] | 90.9 |
| C-S | CN(C)c1c[c]cc(S(C)(=O)=O)c1 + C[S](=O)=O | 83.0 |
| C-N | [CH3] + C[N]c1cc(S(C)(=O)=O)cc(S(C)(=O)=O)c1 | 73.7 |
| C-S | CN(C)c1cc([S](=O)=O)cc(S(C)(=O)=O)c1 + [CH3] | 72.4 |

CN(C)c1cc(S)cc(S)c1

| bond | radicals formed | enthalpy of homolysis (kcal/mol) |
| --- | --- | --- |
| C-H | CN(C)c1cc(S)[c]c(S)c1 + [H] | 114.2 |
| C-H | CN(C)c1[c]c(S)cc(S)c1 + [H] | 112.6 |
| C-N | C[N]C + Sc1c[c]cc(S)c1 | 95.2 |
| C-H | [CH2]N(C)c1cc(S)cc(S)c1 + [H] | 90.4 |
| C-S | CN(C)c1c[c]cc(S)c1 + [SH] | 87.5 |
| S-H | CN(C)c1cc([S])cc(S)c1 + [H] | 80.4 |
| C-N | [CH3] + C[N]c1cc(S)cc(S)c1 | 70.9 |

COC(=O)c1cc(Br)cc(-c2ccccc2)c1

| bond | radicals formed | enthalpy of homolysis (kcal/mol) |
| --- | --- | --- |
| C-C | COC(=O)c1c[c]cc(Br)c1 + [c]1ccccc1 | 118.6 |
| C-H | COC(=O)c1[c]c(Br)cc(-c2ccccc2)c1 + [H] | 115.3 |
| C-H | COC(=O)c1[c]c(-c2ccccc2)cc(Br)c1 + [H] | 114.2 |
| C-H | COC(=O)c1cc(Br)[c]c(-c2ccccc2)c1 + [H] | 113.8 |
| C-H | COC(=O)c1cc(Br)cc(-c2cc[c]cc2)c1 + [H] | 113.1 |
| C-H | COC(=O)c1cc(Br)cc(-c2c[c]ccc2)c1 + [H] | 112.8 |
| C-H | COC(=O)c1cc(Br)cc(-c2[c]cccc2)c1 + [H] | 112.5 |
| C-C | CO[C]=O + Brc1c[c]cc(-c2ccccc2)c1 | 107.4 |
| C-O | C[O] + O=[C]c1cc(Br)cc(-c2ccccc2)c1 | 101.0 |
| C-H | [CH2]OC(=O)c1cc(Br)cc(-c2ccccc2)c1 + [H] | 99.3 |
| C-O | [CH3] + [O]C(=O)c1cc(Br)cc(-c2ccccc2)c1 | 88.2 |
| C-Br | COC(=O)c1c[c]cc(-c2ccccc2)c1 + [Br] | 81.9 |

COC(=O)c1cc(Br)cc(CO)c1

| bond | radicals formed | enthalpy of homolysis (kcal/mol) |
| --- | --- | --- |
| C-H | COC(=O)c1[c]c(CO)cc(Br)c1 + [H] | 115.4 |
| C-H | COC(=O)c1[c]c(Br)cc(CO)c1 + [H] | 115.3 |
| C-H | COC(=O)c1cc(Br)[c]c(CO)c1 + [H] | 114.4 |
| C-C | CO[C]=O + OCc1c[c]cc(Br)c1 | 107.4 |
| O-H | COC(=O)c1cc(Br)cc(C[O])c1 + [H] | 105.1 |
| C-O | C[O] + O=[C]c1cc(Br)cc(CO)c1 | 101.2 |
| C-C | COC(=O)c1c[c]cc(Br)c1 + [CH2]O | 99.6 |
| C-H | [CH2]OC(=O)c1cc(Br)cc(CO)c1 + [H] | 99.4 |
| C-O | [CH3] + [O]C(=O)c1cc(Br)cc(CO)c1 | 88.4 |
| C-H | COC(=O)c1cc(Br)cc([CH]O)c1 + [H] | 82.8 |
| C-Br | COC(=O)c1c[c]cc(CO)c1 + [Br] | 81.8 |
| C-O | [CH2]c1cc(Br)cc(C(=O)OC)c1 + [OH] | 81.6 |

COC(=O)c1cc(C(=O)OC)cc([N+](=O)[O-])c1

| bond | radicals formed | enthalpy of homolysis (kcal/mol) |
| --- | --- | --- |
| C-H | COC(=O)c1[c]c([N+](=O)[O-])cc(C(=O)OC)c1 + [H] | 116.8 |
| C-H | COC(=O)c1[c]c(C(=O)OC)cc([N+](=O)[O-])c1 + [H] | 115.7 |
| C-C | CO[C]=O + COC(=O)c1c[c]cc([N+](=O)[O-])c1 | 107.4 |
| C-O | C[O] + COC(=O)c1cc([C]=O)cc([N+](=O)[O-])c1 | 101.9 |
| C-H | [CH2]OC(=O)c1cc(C(=O)OC)cc([N+](=O)[O-])c1 + [H] | 99.6 |
| C-O | [CH3] + COC(=O)c1cc(C([O])=O)cc([N+](=O)[O-])c1 | 89.5 |
| C-N | COC(=O)c1c[c]cc(C(=O)OC)c1 + O=[N+][O-] | 72.1 |

COC(=O)c1cc(C(N)=O)cc(C(F)(F)F)c1

| bond | radicals formed | enthalpy of homolysis (kcal/mol) |
| --- | --- | --- |
| C-F | COC(=O)c1cc([C](F)F)cc(C(N)=O)c1 + [F] | 118.9 |
| C-H | COC(=O)c1[c]c(C(F)(F)F)cc(C(N)=O)c1 + [H] | 115.5 |
| C-H | COC(=O)c1cc(C(N)=O)[c]c(C(F)(F)F)c1 + [H] | 112.9 |
| C-H | COC(=O)c1[c]c(C(N)=O)cc(C(F)(F)F)c1 + [H] | 112.6 |
| N-H | COC(=O)c1cc(C([NH])=O)cc(C(F)(F)F)c1 + [H] | 111.4 |
| C-C | COC(=O)c1c[c]cc(C(N)=O)c1 + F[C](F)F | 109.6 |
| C-C | CO[C]=O + NC(=O)c1c[c]cc(C(F)(F)F)c1 | 107.9 |
| C-O | C[O] + NC(=O)c1cc([C]=O)cc(C(F)(F)F)c1 | 101.9 |
| C-C | COC(=O)c1c[c]cc(C(F)(F)F)c1 + N[C]=O | 100.8 |
| C-H | [CH2]OC(=O)c1cc(C(N)=O)cc(C(F)(F)F)c1 + [H] | 99.6 |
| C-N | COC(=O)c1cc([C]=O)cc(C(F)(F)F)c1 + [NH2] | 99.5 |
| C-O | [CH3] + NC(=O)c1cc(C([O])=O)cc(C(F)(F)F)c1 | 89.4 |